Tautomers, computed (isolated molecules, 298.15 K, ±2 kJ/mol)

| tautomer A | tautomer B | ΔH (A to B) (kJ/mol) | ΔG (A to B) (kJ/mol) |
| --- | --- | --- | --- |
| CSC1=C(O)OCC1C1CO1 | CSC1C(=O)OCC1C1CO1 | -82 | -80 |
| CSC1=C(O)OCC1[N+](=O)[O-] | CSC1C(=O)OCC1[N+](=O)[O-] | -58 | -58 |
| CSC1C(=O)OCC1=[N+]([O-])O | CSC1C(=O)OCC1[N+](=O)[O-] | -49 | -47 |
| CSC1=C(O)OCC1=[N+]([O-])O | CSC1C(=O)OCC1[N+](=O)[O-] | -98 | -98 |
| CSC1=C(O)OCC1c1ccco1 | CSC1C(=O)OCC1c1ccco1 | -74 | -74 |
| CSC1=C(O)OCC1 | CSC1CCOC1=O | -97 | -94 |
| CSC1=C(N)C(O)OC1 | CSC1COC(=O)C1N | -66 | -64 |
| CSC1COC(O)=C1N | CSC1COC(=O)C1N | -89 | -87 |
| CSC1COC(O)C1=N | CSC1COC(=O)C1N | -81 | -82 |
| C[Si](C)(C)C1=C(O)OCC1 | C[Si](C)(C)C1CCOC1=O | -89 | -86 |